# Conformers (computed, isolated molecules, atoms numbered as in the SMILES, hydrogens last, ±0.004 eV)

## C=Cc1cnnc([C@@](C)(C#N)[C@@H](c2ccccc2S)C(F)(F)F)n1

conformer	shape	ΔE (eV)
1	C1-C2-C3-C4 179°; N6-C7-C8-C9 65°; C7-C8-C12-C13 166°; C8-C12-C13-C14 60°; C17-C18-S19-H37 123°	0.000
2	C1-C2-C3-C4 179°; N6-C7-C8-C9 -110°; C7-C8-C12-C13 164°; C8-C12-C13-C14 60°; C17-C18-S19-H37 119°	0.031
3	C1-C2-C3-C4 -1°; N6-C7-C8-C9 65°; C7-C8-C12-C13 166°; C8-C12-C13-C14 60°; C17-C18-S19-H37 124°	0.048
4	C1-C2-C3-C4 2°; N6-C7-C8-C9 -113°; C7-C8-C12-C13 167°; C8-C12-C13-C14 68°; C17-C18-S19-H37 3°	0.065
5	C1-C2-C3-C4 -176°; N6-C7-C8-C9 15°; C7-C8-C12-C13 43°; C8-C12-C13-C14 68°; C17-C18-S19-H37 38°	0.081

## C=Cc1cnnc([C@@](C)(C#N)[C@H](c2ccccc2S)C(F)(F)F)n1

conformer	shape	ΔE (eV)
1	C1-C2-C3-C4 177°; N6-C7-C8-C9 2°; C7-C8-C12-C13 -162°; C8-C12-C13-C14 -78°; C17-C18-S19-H37 113°	0.000
2	C1-C2-C3-C4 -176°; N6-C7-C8-C9 -111°; C7-C8-C12-C13 -40°; C8-C12-C13-C14 -49°; C17-C18-S19-H37 -121°	0.006
3	C1-C2-C3-C4 -179°; N6-C7-C8-C9 53°; C7-C8-C12-C13 -51°; C8-C12-C13-C14 -67°; C17-C18-S19-H37 -40°	0.012
4	C1-C2-C3-C4 -179°; N6-C7-C8-C9 54°; C7-C8-C12-C13 -46°; C8-C12-C13-C14 -56°; C17-C18-S19-H37 -117°	0.014
5	C1-C2-C3-C4 2°; N6-C7-C8-C9 32°; C7-C8-C12-C13 -64°; C8-C12-C13-C14 -75°; C17-C18-S19-H37 -122°	0.061

## C=C[C@@H](CC(=O)O)OC/C=C\P(C)C

conformer	shape	ΔE (eV)
1	C1-C2-C3-C4 130°; C2-C3-C4-C5 -174°; C3-C4-C5-O6 31°; C4-C5-O7-H21 -178°; C2-C3-O8-C9 79°	0.000
2	C1-C2-C3-C4 -121°; C2-C3-C4-C5 -69°; C3-C4-C5-O6 -22°; C4-C5-O7-H21 178°; C2-C3-O8-C9 160°	0.011
3	C1-C2-C3-C4 124°; C2-C3-C4-C5 -180°; C3-C4-C5-O6 -129°; C4-C5-O7-H21 180°; C2-C3-O8-C9 81°	0.022
4	C1-C2-C3-C4 112°; C2-C3-C4-C5 -72°; C3-C4-C5-O6 -26°; C4-C5-O7-H21 178°; C2-C3-O8-C9 67°	0.058
5	C1-C2-C3-C4 -3°; C2-C3-C4-C5 -174°; C3-C4-C5-O6 135°; C4-C5-O7-H21 5°; C2-C3-O8-C9 74°; hydrogen bond O7-H···O8 1.78 Å	0.112